# Geometry (computed, gas phase, Å, at the energy minimum)

## CC(=O)NCC(=O)N(C)CC(C)(C)C, C10H20N2O2

34
CC(=O)NCC(=O)N(C)CC(C)(C)C
C 2.366 1.069 -0.261
H -2.786 0.154 -0.032
C 2.389 1.999 0.949
C -3.611 -2.378 0.614
H 0.936 2.215 -1.400
C -0.712 -0.340 -0.377
H 3.537 -0.451 0.723
H 3.485 0.819 -2.105
O -0.189 -1.247 -1.013
H 1.620 1.725 1.672
C 2.583 -0.368 0.201
H -4.102 -4.350 1.220
H 2.237 3.040 0.656
H -4.882 -3.829 -0.266
C 3.477 1.469 -1.229
H -0.184 2.781 0.600
C -0.889 2.001 0.331
H 3.354 1.933 1.453
C -3.947 -3.811 0.289
H 1.062 0.517 -1.881
H 1.794 -0.685 0.883
H -1.936 -0.380 1.401
H -1.845 -2.466 -0.485
H -3.173 -4.306 -0.293
H 4.450 1.392 -0.743
H -1.614 2.417 -0.373
N -0.154 0.888 -0.249
C 1.041 1.193 -1.027
H 3.351 2.499 -1.569
C -2.040 -0.559 0.329
H 2.584 -1.056 -0.644
N -2.462 -1.906 0.081
O -4.331 -1.680 1.311
H -1.410 1.699 1.235

Rotational constants (GHz): 1.636, 0.280, 0.259

## CC(=O)NCC(=O)N(C)CC(F)F, C7H12F2N2O2

25
CC(=O)NCC(=O)N(C)CC(F)F
H -2.521 0.085 -2.206
H 1.095 0.347 -1.172
H -0.804 0.465 -2.265
H 3.297 1.666 2.441
O -0.377 -0.483 1.431
C -0.443 -0.135 0.258
C -2.405 -1.483 0.013
F -2.849 -3.696 0.604
C -1.877 -2.894 0.103
H -3.293 -1.489 -0.616
C 0.580 0.818 -0.331
C 2.509 2.049 0.452
F -1.580 -3.352 -1.146
H 4.435 2.382 1.276
H -0.988 -2.988 0.721
C -1.525 -0.291 -1.979
H 1.362 0.748 1.603
N -1.428 -0.579 -0.559
H 3.161 3.371 1.978
H -1.345 -1.190 -2.566
N 1.512 1.168 0.700
H -2.668 -1.153 1.016
O 2.656 2.555 -0.649
C 3.405 2.372 1.621
H 0.090 1.710 -0.726

Rotational constants (GHz): 1.905, 0.304, 0.282

## CC(=O)NCC(=O)N(C)CCF, C7H13FN2O2

25
CC(=O)NCC(=O)N(C)CCF
H -0.485 -2.151 -0.407
F 0.562 2.560 2.952
H -1.304 0.532 -0.721
C 1.997 1.245 1.605
C 1.282 1.369 2.927
H 0.333 2.219 -1.168
C 0.549 -0.058 0.211
H 0.578 0.551 3.065
C -1.799 -1.840 -1.990
H 1.418 3.114 -0.114
H -0.008 0.217 -1.855
C -0.459 -0.131 -0.922
H 2.608 0.345 1.626
H 2.641 2.111 1.452
H -1.933 -3.695 -3.010
H 1.993 1.392 3.752
H -1.681 -3.887 -1.264
O 0.860 -1.062 0.841
N -0.896 -1.490 -1.046
O -2.273 -1.018 -2.759
H -0.240 2.806 0.407
H -3.257 -3.376 -1.900
N 1.084 1.156 0.479
C 0.610 2.387 -0.132
C -2.180 -3.298 -2.029

Rotational constants (GHz): 2.164, 0.375, 0.350

## CC(=O)NCC(=O)N(C)CCc1ccccc1, C13H18N2O2

35
CC(=O)NCC(=O)N(C)CCc1ccccc1
H 0.403 1.820 1.776
H 1.360 -0.624 -2.239
H -2.457 1.395 -1.646
H -5.539 0.561 -0.887
C -4.997 1.490 -1.050
H 4.012 -1.480 0.238
H 1.371 -3.800 2.685
H 1.137 0.206 1.685
C 1.535 -3.158 1.831
H 2.130 1.616 -1.854
O -0.361 1.219 -1.962
O -3.985 1.626 1.117
H 3.643 -2.952 2.183
N 0.991 1.245 -0.155
C 2.810 -2.680 1.549
H -0.143 -1.718 -0.741
H -5.669 2.313 -0.821
C 1.957 -1.489 -0.380
C -0.220 1.307 -0.746
H -0.521 -3.185 1.211
C 0.685 -1.985 -0.096
H 3.031 1.139 -0.407
H -1.349 2.429 0.713
C 3.017 -1.851 0.451
H -1.460 0.693 0.909
C 1.167 1.222 1.288
C 2.139 0.940 -1.001
C -3.833 1.540 -0.092
H -4.690 1.547 -2.092
C 0.472 -2.812 1.003
N -2.605 1.471 -0.653
H 3.105 -0.685 -2.005
C 2.152 -0.510 -1.502
H 2.134 1.660 1.527
C -1.425 1.489 0.162

Rotational constants (GHz): 0.799, 0.251, 0.221